# Reaction enthalpies from bond strengths (computed, gas phase, 298.15 K, bond dissociation enthalpies in kJ/mol, from a machine-learned potential, ±2 kJ/mol)

COC(=O)CC(C)CC(C)C + methane, C -> ethane, CC + CC(C)CC(C)CC(=O)O; broken C-O in COC(=O)CC(C)CC(C)C 365.1, C-H in methane, C 438.0; formed C-C in ethane, CC 376.5, O-H in CC(C)CC(C)CC(=O)O 457.1; ΔH 803.1 - 833.6 = -30.5 kJ/mol